Vibrations of COC(=O)[C@@H](c1cc[nH]n1)[C@@H]1CO1, C8H10N2O3 (calculated, isolated molecules, harmonic)

Vibrational wavenumbers, cm⁻¹: 28, 40, 58, 92, 118, 142, 155, 199, 275, 315, 321, 357, 411, 455, 522, 661, 679, 718, 766, 780, 840, 856, 879, 892, 922, 949, 985, 992, 1044, 1068, 1099, 1109, 1147, 1161, 1182, 1186, 1186, 1212, 1232, 1264, 1290, 1303, 1364, 1415, 1453, 1480, 1484, 1497, 1498, 1508, 1536, 1572, 1789, 3067, 3112, 3116, 3151, 3156, 3183, 3212, 3265, 3282, 3689
Zero-point energy: 114.0 kcal/mol
Entropy at 298.15 K (vibrations below 60 cm^-1 counted as 60): 466.4 J/(mol K)
Rotational constants (GHz): 0.962, 0.674, 0.470